Conformers, computed (isolated molecules, atoms numbered as in the SMILES, hydrogens last, ±0.004 eV):

**C[C@H]1N[C@H]2[C@H]1CSC[C@]2(F)C#CC(C)(C)C**

| conformer | shape | energy above the lowest (eV) |
| --- | --- | --- |
| 1 | N3 on C4 equatorial; C2 on C5 equatorial; F10 on C9 axial; C11 on C9 equatorial | 0.000 |
| 2 | N3 on C4 equatorial; C2 on C5 equatorial; F10 on C9 axial; C11 on C9 equatorial | 0.054 |
| 3 | differs in other angles | 0.114 |

**C[C@H]1N[C@H]2[C@@H]1CSC[C@]2(F)C#CC(C)(C)C**

| conformer | shape | energy above the lowest (eV) |
| --- | --- | --- |
| 1 | differs in other angles | 0.000 |
| 2 | differs in other angles | 0.007 |
| 3 | differs in other angles | 0.022 |
| 4 | differs in other angles | 0.123 |

**C[C@H]1N[C@H]2[C@@H]1CSC[C@@]2(F)C#CC(C)(C)C**

| conformer | shape | energy above the lowest (eV) |
| --- | --- | --- |
| 1 | differs in other angles | 0.000 |
| 2 | differs in other angles | 0.001 |
| 3 | differs in other angles | 0.008 |
| 4 | differs in other angles | 0.041 |
| 5 | differs in other angles | 0.117 |

**Cc1ccc([C@H]2N[C@H]2N(C)C)cc1**

| conformer | shape | energy above the lowest (eV) |
| --- | --- | --- |
| 1 | C4-C5-C6-N7 -14°; N7-C8-N9-C10 155° | 0.000 |
| 2 | C4-C5-C6-N7 -13°; N7-C8-N9-C10 156° | 0.000 |
| 3 | C4-C5-C6-N7 -25°; N7-C8-N9-C10 153° | 0.048 |
| 4 | C4-C5-C6-N7 155°; N7-C8-N9-C10 153° | 0.048 |
| 5 | C4-C5-C6-N7 155°; N7-C8-N9-C10 -84° | 0.049 |

**C#CC[C@H](CC(=O)O)c1nnsn1**

| conformer | shape | energy above the lowest (eV) |
| --- | --- | --- |
| 1 | C2-C3-C4-C5 61°; C3-C4-C5-C6 69°; C4-C5-C6-O7 8°; C5-C6-O8-H20 -179°; C3-C4-C9-N10 -59° | 0.000 |
| 2 | C2-C3-C4-C5 61°; C3-C4-C5-C6 170°; C4-C5-C6-O7 -13°; C5-C6-O8-H20 178°; C3-C4-C9-N10 -63° | 0.002 |
| 3 | C2-C3-C4-C5 -62°; C3-C4-C5-C6 173°; C4-C5-C6-O7 -9°; C5-C6-O8-H20 179°; C3-C4-C9-N10 -73° | 0.004 |
| 4 | C2-C3-C4-C5 -58°; C3-C4-C5-C6 -66°; C4-C5-C6-O7 -6°; C5-C6-O8-H20 179°; C3-C4-C9-N10 166° | 0.006 |
| 5 | C2-C3-C4-C5 180°; C3-C4-C5-C6 177°; C4-C5-C6-O7 0°; C5-C6-O8-H20 -180°; C3-C4-C9-N10 -102° | 0.065 |

**CC(=O)[C@H](c1nc(N)c(Cl)c(Br)c1NC(=O)CCO)[N+](=O)[O-]**

| conformer | shape | energy above the lowest (eV) |
| --- | --- | --- |
| 1 | C1-C2-C4-C5 -78°; C2-C4-C5-N6 -2°; N6-C7-N8-H27 -161°; C11-C13-N14-C15 119°; C13-N14-C15-O16 3°; hydrogen bond N14-H···O19 1.97 Å | 0.000 |
| 2 | C1-C2-C4-C5 -78°; C2-C4-C5-N6 1°; N6-C7-N8-H27 164°; C11-C13-N14-C15 118°; C13-N14-C15-O16 0°; hydrogen bond N14-H···O19 1.93 Å | 0.061 |
| 3 | C1-C2-C4-C5 -78°; C2-C4-C5-N6 -2°; N6-C7-N8-H27 163°; C11-C13-N14-C15 119°; C13-N14-C15-O16 2°; hydrogen bond N14-H···O19 1.95 Å | 0.069 |
| 4 | C1-C2-C4-C5 102°; C2-C4-C5-N6 -45°; N6-C7-N8-H27 -18°; C11-C13-N14-C15 -117°; C13-N14-C15-O16 -14°; hydrogen bond O19-H···O16 2.11 Å | 0.118 |
| 5 | C1-C2-C4-C5 45°; C2-C4-C5-N6 -133°; N6-C7-N8-H27 162°; C11-C13-N14-C15 -116°; C13-N14-C15-O16 -5°; hydrogen bond N14-H···O19 1.95 Å | 0.154 |